## Calculated conformers (gas phase, atoms numbered as in the SMILES, hydrogens last, ±0.4 kJ/mol)

### C=C(C)/C=C/OCC(=C)C(=O)OC

| conformer | shape | relative energy (kJ/mol) |
| --- | --- | --- |
| 1 | C1-C2-C4-C5 -180°; C4-C5-O6-C7 0°; C5-O6-C7-C8 -179°; O6-C7-C8-C9 0°; C7-C8-C10-O11 1° | 0.00 |
| 2 | C1-C2-C4-C5 179°; C4-C5-O6-C7 -6°; C5-O6-C7-C8 82°; O6-C7-C8-C9 4°; C7-C8-C10-O11 0° | 2.85 |
| 3 | C1-C2-C4-C5 -180°; C4-C5-O6-C7 6°; C5-O6-C7-C8 -82°; O6-C7-C8-C9 -4°; C7-C8-C10-O11 -179° | 4.79 |
| 4 | C1-C2-C4-C5 180°; C4-C5-O6-C7 0°; C5-O6-C7-C8 178°; O6-C7-C8-C9 111°; C7-C8-C10-O11 168° | 6.25 |
| 5 | C1-C2-C4-C5 -180°; C4-C5-O6-C7 171°; C5-O6-C7-C8 177°; O6-C7-C8-C9 -2°; C7-C8-C10-O11 1° | 7.08 |

### C=C(C)/C=C/OCC(=C)C(C)=O

| conformer | shape | relative energy (kJ/mol) |
| --- | --- | --- |
| 1 | C1-C2-C4-C5 180°; C4-C5-O6-C7 0°; C5-O6-C7-C8 -180°; O6-C7-C8-C9 0°; C7-C8-C10-C11 180° | 0.00 |
| 2 | C1-C2-C4-C5 -179°; C4-C5-O6-C7 6°; C5-O6-C7-C8 -82°; O6-C7-C8-C9 -3°; C7-C8-C10-C11 179° | 2.89 |
| 3 | C1-C2-C4-C5 -179°; C4-C5-O6-C7 -1°; C5-O6-C7-C8 -177°; O6-C7-C8-C9 -106°; C7-C8-C10-C11 -170° | 8.23 |
| 4 | C1-C2-C4-C5 180°; C4-C5-O6-C7 -1°; C5-O6-C7-C8 -178°; O6-C7-C8-C9 -117°; C7-C8-C10-C11 14° | 10.25 |
| 5 | C1-C2-C4-C5 -40°; C4-C5-O6-C7 -2°; C5-O6-C7-C8 -179°; O6-C7-C8-C9 0°; C7-C8-C10-C11 180° | 10.75 |

### C=C(C)/C=C/OCC(=C)C(N)=O

| conformer | shape | relative energy (kJ/mol) |
| --- | --- | --- |
| 1 | C1-C2-C4-C5 -180°; C4-C5-O6-C7 1°; C5-O6-C7-C8 180°; O6-C7-C8-C9 -118°; C7-C8-C10-N11 -15° | 0.00 |
| 2 | C1-C2-C4-C5 179°; C4-C5-O6-C7 -1°; C5-O6-C7-C8 -179°; O6-C7-C8-C9 -3°; C7-C8-C10-N11 -162° | 2.94 |
| 3 | C1-C2-C4-C5 180°; C4-C5-O6-C7 -5°; C5-O6-C7-C8 82°; O6-C7-C8-C9 5°; C7-C8-C10-N11 -155° | 5.04 |
| 4 | C1-C2-C4-C5 180°; C4-C5-O6-C7 5°; C5-O6-C7-C8 -81°; O6-C7-C8-C9 -8°; C7-C8-C10-N11 -163° | 5.84 |
| 5 | C1-C2-C4-C5 180°; C4-C5-O6-C7 -174°; C5-O6-C7-C8 -177°; O6-C7-C8-C9 -119°; C7-C8-C10-N11 -15° | 6.08 |

### C=C(C)/C=C/OCC(=C)CN

| conformer | shape | relative energy (kJ/mol) |
| --- | --- | --- |
| 1 | C1-C2-C4-C5 -179°; C4-C5-O6-C7 1°; C5-O6-C7-C8 180°; O6-C7-C8-C9 4°; C7-C8-C10-N11 -58° | 0.00 |
| 2 | C1-C2-C4-C5 180°; C4-C5-O6-C7 0°; C5-O6-C7-C8 178°; O6-C7-C8-C9 134°; C7-C8-C10-N11 -53° | 0.17 |
| 3 | C1-C2-C4-C5 179°; C4-C5-O6-C7 0°; C5-O6-C7-C8 178°; O6-C7-C8-C9 122°; C7-C8-C10-N11 -178° | 0.47 |
| 4 | C1-C2-C4-C5 180°; C4-C5-O6-C7 0°; C5-O6-C7-C8 179°; O6-C7-C8-C9 -5°; C7-C8-C10-N11 -71° | 4.13 |
| 5 | C1-C2-C4-C5 179°; C4-C5-O6-C7 0°; C5-O6-C7-C8 -180°; O6-C7-C8-C9 3°; C7-C8-C10-N11 -170° | 4.46 |